Calculated bond dissociation enthalpies (gas phase, 298.15 K, ±0.5 kcal/mol)

CN(C)c1cnccc1C=O

bond: radicals formed, bond dissociation enthalpy (kcal/mol)
C-H: CN(C)c1cnc[c]c1C=O + [H], 113.7
C-H: CN(C)c1cn[c]cc1C=O + [H], 108.3
C-H: CN(C)c1[c]nccc1C=O + [H], 105.4
C-N: C[N]C + O=Cc1[c]cncc1, 95.4
C-C: CN(C)c1[c]ccnc1 + [CH]=O, 93.7
C-H: [CH2]N(C)c1cnccc1C=O + [H], 91.8
C-H: CN(C)c1cnccc1[C]=O + [H], 90.5
C-N: [CH3] + C[N]c1cnccc1C=O, 69.3

CN(C)c1cnccc1CO

C-H: CN(C)c1cnc[c]c1CO + [H], 112.7
C-H: CN(C)c1cn[c]cc1CO + [H], 107.8
O-H: CN(C)c1cnccc1C[O] + [H], 106.8
C-H: CN(C)c1[c]nccc1CO + [H], 105.4
C-C: CN(C)c1[c]ccnc1 + [CH2]O, 97.8
C-N: C[N]C + OCc1[c]cncc1, 95.0
C-H: [CH2]N(C)c1cnccc1CO + [H], 94.3
C-O: [CH2]c1ccncc1N(C)C + [OH], 82.7
C-H: CN(C)c1cnccc1[CH]O + [H], 78.5
C-N: [CH3] + C[N]c1cnccc1CO, 67.8

CN(C)c1cnccc1Cc1ccccc1

C-H: CN(C)c1cnccc1Cc1cc[c]cc1 + [H], 112.9
C-H: CN(C)c1cnccc1Cc1[c]cccc1 + [H], 112.6
C-H: CN(C)c1cnccc1Cc1c[c]ccc1 + [H], 112.5
C-H: CN(C)c1cnc[c]c1Cc1ccccc1 + [H], 112.5
C-H: CN(C)c1cn[c]cc1Cc1ccccc1 + [H], 107.8
C-H: CN(C)c1[c]nccc1Cc1ccccc1 + [H], 105.3
C-N: C[N]C + [c]1cnccc1Cc1ccccc1, 93.5
C-H: [CH2]N(C)c1cnccc1Cc1ccccc1 + [H], 91.6
C-C: [CH2]c1ccncc1N(C)C + [c]1ccccc1, 90.8
C-C: CN(C)c1[c]ccnc1 + [CH2]c1ccccc1, 88.2
C-H: CN(C)c1cnccc1[CH]c1ccccc1 + [H], 82.3
C-N: [CH3] + C[N]c1cnccc1Cc1ccccc1, 68.0